# Geometry, calculated (isolated molecules, Å, at the energy minimum)

33
C7H14BClF3N3O4
H -2.9199 1.8373 1.5692
H -0.9246 1.0222 -3.7463
H 2.2367 -2.3821 -0.3651
H -1.5314 2.1272 -1.9129
H 2.3184 -0.9457 -3.7073
N 1.1149 -1.4883 1.0744
H 0.5218 -2.1805 -1.9578
C 0.0421 0.6653 0.5751
C -0.0023 -0.7750 3.8142
O 1.3631 -0.9220 -3.6103
C 1.4184 -1.6632 -0.3042
F 0.5269 -0.2848 4.9220
H 0.9629 -2.3782 1.5249
C 0.0905 -0.5522 1.4499
B 0.9451 0.2241 -2.9934
C -1.0752 1.6420 0.7961
C -1.0546 0.8389 -0.4663
Cl -0.6313 3.3675 0.6506
O 0.4148 -0.0414 2.7821
C -0.5923 0.5336 -2.8261
H -0.9035 -0.9965 1.5197
H -1.7897 0.0375 -0.4761
O 1.8537 1.1108 -2.5165
O 0.2854 -2.1488 -1.0244
H -1.2025 -0.3678 -2.7152
H 1.3634 1.8192 -2.0744
H 1.7575 -0.7159 -0.7222
F 0.3452 -2.0691 3.7201
N -2.0650 1.3292 1.7464
N -0.7777 1.4836 -1.7136
H -1.7523 1.5222 2.6880
H 0.9974 1.1146 0.3418
F -1.3359 -0.7638 3.9575
SMILES: N[C@@]1(Cl)[C@@H]([C@@H](NCO)OC(F)(F)F)[C@@H]1NCB(O)O